Bonds broken and formed (calculated, isolated molecules, 298.15 K, bond dissociation enthalpies in kcal/mol, ±0.5 kcal/mol)

C=CCC(=O)N(C)C + hydrogen sulfide, S → CN(C)C(=O)S + propene, C=CC; broken C-C in C=CCC(=O)N(C)C 69.7, S-H in hydrogen sulfide, S 90.9; formed C-S in CN(C)C(=O)S 73.6, C-H in propene, C=CC 87.4; ΔH 160.6 - 161.0 = -0.4 kcal/mol

C=CCC(=O)N(C)CC + hydrogen chloride, Cl → C=CCC(=O)N(C)C(C)Cl + hydrogen, [H][H]; broken C-H in C=CCC(=O)N(C)CC 92.8, Cl-H in hydrogen chloride, Cl 103.0; formed C-Cl in C=CCC(=O)N(C)C(C)Cl 80.4, H-H in hydrogen, [H][H] 104.1; ΔH 195.8 - 184.5 = 11.3 kcal/mol

C=CCC(=O)N(C)CS + hydrogen fluoride, F → FCS + C=CCC(=O)NC; broken C-N in C=CCC(=O)N(C)CS 85.9, F-H in hydrogen fluoride, F 136.3; formed C-F in FCS 105.6, N-H in C=CCC(=O)NC 107.7; ΔH 222.2 - 213.3 = 8.9 kcal/mol

C=CCCN(C)C(C)=O + chlorine, ClCl → hydrogen chloride, Cl + C=CCC(Cl)N(C)C(C)=O; broken H-C in C=CCCN(C)C(C)=O 93.8, Cl-Cl in chlorine, ClCl 57.8; formed H-Cl in hydrogen chloride, Cl 103.0, C-Cl in C=CCC(Cl)N(C)C(C)=O 80.4; ΔH 151.6 - 183.4 = -31.8 kcal/mol

C=CCN(C)C(=O)CF + ammonia, N → methylamine, CN + C=CCNC(=O)CF; broken C-N in C=CCN(C)C(=O)CF 90.6, N-H in ammonia, N 107.2; formed C-N in methylamine, CN 84.2, N-H in C=CCNC(=O)CF 112.1; ΔH 197.8 - 196.3 = 1.5 kcal/mol